Isomers, calculated (isolated molecules, 298.15 K):

C11H12F3P (±1 kJ/mol)

| isomer | relative enthalpy (kJ/mol) |
| --- | --- |
| CP(C)/C=C/c1ccc(C(F)(F)F)cc1 | 0.0 |
| CP(C)/C=C\c1ccc(C(F)(F)F)cc1 | 8.9 |

C9H8O3 (±2 kJ/mol)

| isomer | relative enthalpy (kJ/mol) |
| --- | --- |
| C=C(C)C(=O)C(=O)c1ccco1 | 223.6 |
| O=C(Oc1ccccc1)[C@H]1CO1 | 198.8 |
| O=Cc1cc(C=O)cc(CO)c1 | 129.3 |
| CC(=O)c1cccc(C(=O)O)c1 | 0.0 |
| COC(=O)c1cccc(C=O)c1 | 67.6 |
| O=Cc1ccc(CC(=O)O)cc1 | 32.2 |

C5H9N (±0.7 kJ/mol)

| isomer | relative enthalpy (kJ/mol) |
| --- | --- |
| C=CC/N=C\C | 14.0 |
| C=CC/N=C/C | 0.0 |

C12H17NO2S3 (±1.2 kJ/mol)

| isomer | relative enthalpy (kJ/mol) |
| --- | --- |
| CO[C@H]1[C@H]2CCCS[C@@H]2CO[C@@H]1Sc1cscn1 | 0.0 |
| CO[C@H]1[C@@H]2CCCS[C@H]2CO[C@H]1Sc1cscn1 | 3.6 |
| CO[C@H]1[C@H]2CCCS[C@@H]2CO[C@H]1Sc1cscn1 | 9.8 |
| CO[C@H]1[C@H]2CCCS[C@H]2CO[C@@H]1Sc1cscn1 | 13.3 |

C7H7NO2S (±2 kJ/mol)

| isomer | relative enthalpy (kJ/mol) |
| --- | --- |
| CSc1cccc(C(=O)O)n1 | 0.0 |
| NC(=O)CC(=O)c1cccs1 | 13.9 |
| C#CC[C@H]1C(=O)NC(=O)[C@@H]1S | 135.7 |
| COC(=O)c1cnccc1S | 53.9 |

C3H9ClSi (±1 kJ/mol)

| isomer | relative enthalpy (kJ/mol) |
| --- | --- |
| CC[C@H]([SiH3])Cl | 1.9 |
| [SiH3]CCCCl | 0.0 |